Calculated enthalpies of homolysis (gas phase, 298.15 K, ±0.5 kcal/mol)

CP(C)CCOS(C)(=O)=O:

bond	radicals formed	enthalpy of homolysis (kcal/mol)
C-H	[CH2]S(=O)(=O)OCCP(C)C + [H] (hydrogen atom)	105.1
C-H	[CH2]P(C)CCOS(C)(=O)=O + [H] (hydrogen atom)	97.5
C-H	CP(C)C[CH]OS(C)(=O)=O + [H] (hydrogen atom)	97.0
C-H	CP(C)[CH]COS(C)(=O)=O + [H] (hydrogen atom)	95.8
C-O	[CH2]CP(C)C + CS([O])(=O)=O	86.7
C-C	[CH2]P(C)C + [CH2]OS(C)(=O)=O	85.3
O-S	CP(C)CC[O] + C[S](=O)=O	81.5
C-S	CP(C)CCO[S](=O)=O + [CH3] (methyl radical)	77.0
C-P	[CH3] (methyl radical) + C[P]CCOS(C)(=O)=O	74.6
C-P	C[P]C + [CH2]COS(C)(=O)=O	73.8

CS(=O)(=O)OCCB(O)O:

bond	radicals formed	enthalpy of homolysis (kcal/mol)
B-O	CS(=O)(=O)OCC[B]O + [OH] (hydroxyl radical)	147.5
O-H	CS(=O)(=O)OCCB([O])O + [H] (hydrogen atom)	113.3
C-B	[CH2]COS(C)(=O)=O + O[B]O	105.1
C-H	[CH2]S(=O)(=O)OCCB(O)O + [H] (hydrogen atom)	104.8
C-H	CS(=O)(=O)O[CH]CB(O)O + [H] (hydrogen atom)	96.9
C-H	CS(=O)(=O)OC[CH]B(O)O + [H] (hydrogen atom)	96.7
C-O	CS([O])(=O)=O + [CH2]CB(O)O	87.6
C-C	[CH2]OS(C)(=O)=O + [CH2]B(O)O	86.8
O-S	C[S](=O)=O + [O]CCB(O)O	79.8
C-S	[CH3] (methyl radical) + O=[S](=O)OCCB(O)O	78.6

CS(=O)(=O)OCCBr:

bond	radicals formed	enthalpy of homolysis (kcal/mol)
C-H	[CH2]S(=O)(=O)OCCBr + [H] (hydrogen atom)	105.4
C-H	CS(=O)(=O)OC[CH]Br + [H] (hydrogen atom)	99.3
C-H	CS(=O)(=O)O[CH]CBr + [H] (hydrogen atom)	94.2
C-C	[CH2]OS(C)(=O)=O + [CH2]Br	89.3
C-O	CS([O])(=O)=O + [CH2]CBr	84.5
O-S	C[S](=O)=O + [O]CCBr	80.4
C-S	[CH3] (methyl radical) + O=[S](=O)OCCBr	78.4
C-Br	[CH2]COS(C)(=O)=O + [Br] (bromine atom)	70.6

CS(=O)(=O)OCCC1CCC1:

bond	radicals formed	enthalpy of homolysis (kcal/mol)
C-H	[CH2]S(=O)(=O)OCCC1CCC1 + [H] (hydrogen atom)	105.2
C-H	CS(=O)(=O)OCCC1[CH]CC1 + [H] (hydrogen atom)	100.5
C-H	CS(=O)(=O)OCCC1C[CH]C1 + [H] (hydrogen atom)	100.2
C-H	CS(=O)(=O)O[CH]CC1CCC1 + [H] (hydrogen atom)	99.8
C-H	CS(=O)(=O)OC[CH]C1CCC1 + [H] (hydrogen atom)	98.6
C-H	CS(=O)(=O)OCC[C]1CCC1 + [H] (hydrogen atom)	98.6
C-C	[CH2]COS(C)(=O)=O + [CH]1CCC1	92.0
C-C	[CH2]OS(C)(=O)=O + [CH2]C1CCC1	90.3
C-O	CS([O])(=O)=O + [CH2]CC1CCC1	88.9
O-S	C[S](=O)=O + [O]CCC1CCC1	81.8
C-S	[CH3] (methyl radical) + O=[S](=O)OCCC1CCC1	78.2

CS(=O)(=O)OCCCC#N:

bond	radicals formed	enthalpy of homolysis (kcal/mol)
C-C	[CH2]CCOS(C)(=O)=O + [C]#N	122.1
C-H	[CH2]S(=O)(=O)OCCCC#N + [H] (hydrogen atom)	104.9
C-H	CS(=O)(=O)OC[CH]CC#N + [H] (hydrogen atom)	101.0
C-H	CS(=O)(=O)O[CH]CCC#N + [H] (hydrogen atom)	98.4
C-H	CS(=O)(=O)OCC[CH]C#N + [H] (hydrogen atom)	94.2
C-C	[CH2]OS(C)(=O)=O + [CH2]CC#N	92.9
C-O	CS([O])(=O)=O + [CH2]CCC#N	89.4
C-C	[CH2]COS(C)(=O)=O + [CH2]C#N	85.4
O-S	C[S](=O)=O + N#CCCC[O]	82.2
C-S	[CH3] (methyl radical) + N#CCCCO[S](=O)=O	79.6

CS(=O)(=O)OCCCN:

bond	radicals formed	enthalpy of homolysis (kcal/mol)
C-H	[CH2]S(=O)(=O)OCCCN + [H] (hydrogen atom)	104.3
N-H	CS(=O)(=O)OCCC[NH] + [H] (hydrogen atom)	101.3
C-H	CS(=O)(=O)OC[CH]CN + [H] (hydrogen atom)	100.2
C-H	CS(=O)(=O)O[CH]CCN + [H] (hydrogen atom)	98.8
C-C	[CH2]OS(C)(=O)=O + [CH2]CN	92.6
C-H	CS(=O)(=O)OCC[CH]N + [H] (hydrogen atom)	92.4
C-O	CS([O])(=O)=O + [CH2]CCN	90.1
C-N	[CH2]CCOS(C)(=O)=O + [NH2] (amino radical)	87.3
C-C	[CH2]COS(C)(=O)=O + [CH2]N	85.0
O-S	C[S](=O)=O + NCCC[O]	82.3
C-S	[CH3] (methyl radical) + NCCCO[S](=O)=O	78.8

CS(=O)(=O)OCCOC(F)(F)F:

bond	radicals formed	enthalpy of homolysis (kcal/mol)
C-F	CS(=O)(=O)OCCO[C](F)F + [F] (fluorine atom)	128.2
C-H	[CH2]S(=O)(=O)OCCOC(F)(F)F + [H] (hydrogen atom)	105.4
C-O	CS(=O)(=O)OCC[O] + F[C](F)F	104.4
C-H	CS(=O)(=O)OC[CH]OC(F)(F)F + [H] (hydrogen atom)	98.7
C-H	CS(=O)(=O)O[CH]COC(F)(F)F + [H] (hydrogen atom)	98.4
C-O	[CH2]COS(C)(=O)=O + [O]C(F)(F)F	98.2
C-C	[CH2]OS(C)(=O)=O + [CH2]OC(F)(F)F	90.0
C-O	CS([O])(=O)=O + [CH2]COC(F)(F)F	87.1
O-S	C[S](=O)=O + [O]CCOC(F)(F)F	81.1
C-S	[CH3] (methyl radical) + O=[S](=O)OCCOC(F)(F)F	78.5

CS(=O)(=O)OCCS:

bond	radicals formed	enthalpy of homolysis (kcal/mol)
C-H	[CH2]S(=O)(=O)OCCS + [H] (hydrogen atom)	105.2
C-H	CS(=O)(=O)O[CH]CS + [H] (hydrogen atom)	97.8
C-H	CS(=O)(=O)OC[CH]S + [H] (hydrogen atom)	95.1
S-H	CS(=O)(=O)OCC[S] + [H] (hydrogen atom)	87.9
C-O	CS([O])(=O)=O + [CH2]CS	87.6
C-C	[CH2]OS(C)(=O)=O + [CH2]S	84.8
O-S	C[S](=O)=O + [O]CCS	81.5
C-S	[CH3] (methyl radical) + O=[S](=O)OCCS	78.3
C-S	[CH2]COS(C)(=O)=O + [SH] (sulfanyl radical)	76.1